Geometry, calculated (gas phase, Å, at the energy minimum)

O=Cc1cccc(NCC(=O)O)c1, C9H9NO3

22
O=Cc1cccc(NCC(=O)O)c1
O -2.0514 2.2376 -2.3071
C -0.9904 1.8678 -2.7570
C -0.0125 1.0416 -2.0199
C 1.1692 0.6711 -2.6477
C 2.0888 -0.1097 -1.9485
C 1.8244 -0.5042 -0.6503
C 0.6284 -0.1309 -0.0098
N 0.4180 -0.5101 1.3011
C -0.8878 -0.4217 1.8864
C -0.9178 -1.2389 3.1489
O -0.0527 -1.9969 3.5000
O -2.0512 -1.0358 3.8361
C -0.2905 0.6466 -0.7101
H -0.6878 2.1411 -3.7834
H 1.3663 0.9859 -3.6636
H 3.0140 -0.4121 -2.4179
H 2.5437 -1.1054 -0.1089
H 0.9596 -1.2882 1.6422
H -1.6799 -0.8070 1.2310
H -1.1562 0.6072 2.1340
H -2.0112 -1.6067 4.6138
H -1.2231 0.9687 -0.2692

Rotational constants (GHz): 1.463, 0.396, 0.313

CCOC[P@@](C)c1ccnnc1C(=O)N(CCO)c1cccnc1, C16H21N4O3P

45
CCOC[P@@](C)c1ccnnc1C(=O)N(CCO)c1cccnc1
C -2.8273 -5.4305 -1.6486
C -3.5176 -4.1077 -1.3840
O -2.6104 -3.0102 -1.3893
C -1.8912 -2.8844 -0.1777
P -0.4495 -1.7361 -0.2562
C 0.2194 -2.1833 -1.9020
C -1.2856 -0.1399 -0.6263
C -2.5965 -0.0044 -1.0479
C -3.1124 1.2819 -1.2088
N -2.4275 2.3923 -0.9682
N -1.1690 2.2759 -0.5447
C -0.6171 1.0770 -0.3807
C 0.8485 1.0515 -0.0289
O 1.5932 0.4248 -0.7693
N 1.2779 1.6869 1.0887
C 0.4491 2.5075 1.9641
C 0.6640 3.9994 1.7233
O 0.6018 4.3520 0.3646
C 2.6879 1.7465 1.3066
C 3.5009 2.5439 0.5136
C 4.8568 2.5733 0.8032
C 5.3309 1.8192 1.8712
N 4.5539 1.0540 2.6415
C 3.2533 1.0218 2.3478
H -2.2980 -5.3920 -2.5987
H -2.1143 -5.6803 -0.8647
H -3.5641 -6.2320 -1.6942
H -4.2362 -3.8953 -2.1739
H -4.0594 -4.1315 -0.4326
H -2.5540 -2.5566 0.6338
H -1.4652 -3.8471 0.1256
H 1.0293 -1.4961 -2.1300
H -0.5486 -2.1473 -2.6706
H 0.6159 -3.1967 -1.8377
H -3.2006 -0.8716 -1.2705
H -4.1266 1.4401 -1.5487
H 0.7009 2.2706 2.9994
H -0.5910 2.2390 1.8071
H 1.6533 4.2894 2.0783
H -0.0752 4.5434 2.3214
H -0.1154 3.8427 -0.0476
H 3.0683 3.1194 -0.2926
H 5.5369 3.1736 0.2170
H 6.3834 1.8285 2.1228
H 2.6266 0.3882 2.9642

Rotational constants (GHz): 0.390, 0.126, 0.103

COCCO[C@@]1(C(F)(F)[N+](=O)[O-])[C@@H](F)[C@@H](O)[C@@H]1/C(O)=N\O, C9H13F3N2O7

34
COCCO[C@@]1(C(F)(F)[N+](=O)[O-])[C@@H](F)[C@@H](O)[C@@H]1/C(O)=N\O
C 2.8592 3.6314 -1.6230
O 1.9388 2.9663 -0.7885
C 1.4986 1.7613 -1.3639
C 0.4715 1.1754 -0.4265
O 0.0425 -0.0482 -1.0376
C -0.7604 -0.8739 -0.2725
C -2.1863 -0.3189 -0.2333
F -3.0945 -1.2386 0.0900
F -2.3128 0.7161 0.5841
N -2.5522 0.1730 -1.6442
O -2.5564 1.3686 -1.8368
O -2.7750 -0.7104 -2.4499
C -0.7374 -2.3525 -0.7578
F 0.4795 -2.6130 -1.3448
C -0.6793 -2.8038 0.7131
O 0.1349 -3.8858 1.0200
C -0.2040 -1.3807 1.1050
C -0.6253 -0.8205 2.4132
O -1.8809 -1.1511 2.7826
N 0.0632 -0.1114 3.2195
O 1.3510 0.1487 2.7153
H 3.1553 4.5443 -1.1151
H 2.4047 3.8844 -2.5852
H 3.7447 3.0150 -1.8038
H 1.0448 1.9382 -2.3454
H 2.3307 1.0607 -1.4952
H 0.9126 0.9783 0.5511
H -0.3637 1.8665 -0.3142
H -1.5262 -2.7034 -1.4137
H -1.6718 -3.0045 1.1054
H 0.9244 -3.8252 0.4739
H 0.8801 -1.3229 1.0215
H -2.0501 -0.7321 3.6347
H 1.7397 0.6685 3.4217

Rotational constants (GHz): 0.349, 0.261, 0.216

FC(F)(F)c1ccnc(-c2ccccc2)c1, C12H8F3N

24
FC(F)(F)c1ccnc(-c2ccccc2)c1
F -1.8408 -2.8843 -3.3586
C -0.7191 -2.4427 -2.7839
F 0.0888 -3.4997 -2.6331
F -0.1241 -1.6136 -3.6457
C -0.9966 -1.7745 -1.4670
C -2.0597 -2.1940 -0.6803
C -2.2298 -1.5724 0.5494
N -1.4443 -0.5975 1.0048
C -0.4263 -0.1888 0.2349
C 0.4252 0.8963 0.7717
C 0.5097 1.0892 2.1524
C 1.3213 2.0879 2.6730
C 2.0498 2.9140 1.8227
C 1.9588 2.7381 0.4466
C 1.1531 1.7339 -0.0760
C -0.1635 -0.7680 -1.0103
H -2.7304 -2.9737 -1.0073
H -3.0415 -1.8691 1.2006
H -0.0645 0.4472 2.8038
H 1.3872 2.2210 3.7434
H 2.6804 3.6918 2.2291
H 2.5096 3.3852 -0.2210
H 1.0752 1.6228 -1.1486
H 0.6816 -0.4492 -1.6008

Rotational constants (GHz): 1.237, 0.270, 0.234